**Geometry (calculated, isolated molecules, Å, at the energy minimum)**

N[C@@H](CC(=O)[C@@]1(Cl)C[C@](O)(OC(F)(F)F)CCCO1)B(O)O, C10H16BClF3NO6

Rotational constants (GHz): 0.547, 0.123, 0.117

38
N[C@@H](CC(=O)[C@@]1(Cl)C[C@](O)(OC(F)(F)F)CCCO1)B(O)O
B -1.991 2.364 3.668
C -0.229 -1.060 -1.269
C 1.045 -0.752 -2.068
C 2.158 -1.761 -1.849
H -0.415 -2.130 -1.295
H -1.903 4.196 3.224
H 0.983 -2.815 0.435
O -0.777 1.586 -0.614
C -0.609 1.435 1.766
H 3.439 -2.575 -0.355
H -0.328 0.658 2.472
H 3.217 -0.838 -0.212
C 2.702 -1.774 -0.425
H -3.251 3.422 1.347
H 0.125 2.242 1.821
H 2.154 -2.211 1.607
C -0.219 -0.594 0.181
F -0.178 -1.472 -5.322
H 0.812 1.128 -1.801
O 0.641 -0.709 -3.484
H -1.964 1.720 5.492
O -2.005 1.373 4.598
C 1.667 -1.993 0.661
H -1.979 3.110 0.389
H -2.730 1.207 1.919
F 1.630 -2.373 -4.596
H -1.072 -0.574 -1.756
C -0.562 0.895 0.362
O 1.548 0.504 -1.825
O 0.924 -0.792 0.904
O -1.931 3.668 4.035
Cl -1.642 -1.460 0.981
C 0.476 -1.807 -4.221
C -1.997 1.995 2.123
H 1.784 -2.753 -2.103
N -2.257 3.229 1.355
H 2.961 -1.521 -2.544
F -0.229 -2.770 -3.601

N[C@@H](C[C@@]12COC[C@@H]1NCN2)c1c(F)csc1OC(F)(F)F, C12H15F4N3O2S

Rotational constants (GHz): 0.385, 0.178, 0.145

37
N[C@@H](C[C@@]12COC[C@@H]1NCN2)c1c(F)csc1OC(F)(F)F
C 2.072 0.334 -4.002
H -0.360 -2.210 3.628
H 0.110 -1.546 -0.880
C -0.670 -0.799 -0.721
C 0.932 0.277 -3.269
O -1.671 -2.797 2.179
H -2.836 -2.576 0.513
F -0.260 -0.046 -3.790
H 0.389 -2.975 2.206
H 2.194 0.143 -5.053
O 2.895 1.173 -0.392
H -0.476 0.180 3.546
C 1.061 0.593 -1.886
C -0.258 -0.936 1.832
H 0.768 -0.784 1.490
H -2.577 1.261 2.556
F 1.839 3.125 -0.154
F 3.450 2.560 1.160
H -2.192 0.747 0.401
C -1.283 -1.047 0.652
H -1.423 -0.955 -1.499
F 3.858 3.125 -0.877
H -1.176 -3.174 0.209
H -0.722 2.509 -1.220
C -0.060 0.600 -0.881
C -1.793 -2.484 0.801
C -2.179 0.268 2.360
C 3.007 2.490 -0.076
H -1.490 1.386 -2.121
H 0.361 0.900 0.079
N -1.109 1.573 -1.201
N -2.347 -0.083 0.964
S 3.397 0.786 -3.012
H -2.701 -0.460 2.988
C -0.398 -2.287 2.542
N -0.721 0.237 2.565
C 2.367 0.893 -1.636

N[C@@H](C[C@]12COC[C@H]1NCN2)c1c(F)csc1OC(F)(F)F, C12H15F4N3O2S

Rotational constants (GHz): 0.408, 0.170, 0.134

37
N[C@@H](C[C@]12COC[C@H]1NCN2)c1c(F)csc1OC(F)(F)F
S -4.266 -0.215 2.397
H 0.330 0.589 -2.581
C -0.123 0.562 -0.152
H 3.227 0.915 1.230
C -1.122 -0.599 -0.139
C -2.809 -0.862 1.751
C 2.339 0.557 -2.806
C 1.219 0.241 -0.794
H 3.124 -0.187 -2.694
C -1.420 -1.820 3.349
O 3.325 -0.629 -0.142
C 3.394 0.758 0.157
F -3.026 1.682 -0.684
F -0.404 -1.014 3.046
H 1.785 -1.875 -0.633
H 0.057 0.860 0.883
H 1.874 2.286 -0.158
H -2.179 -1.726 -1.472
H 2.141 2.517 -2.343
H -0.718 -1.244 -2.032
C 1.941 -0.933 -0.113
H 2.221 0.802 -3.858
N 1.098 0.016 -2.246
H -5.078 1.729 1.139
F -2.042 -1.296 4.399
N -1.530 -0.951 -1.500
F -0.942 -3.000 3.681
H -0.657 -1.438 0.391
C -4.300 0.988 1.176
H 1.606 -1.026 0.928
N 2.699 1.737 -2.018
H 4.378 1.124 -0.121
H -0.578 1.413 -0.665
C -3.238 0.856 0.341
C 2.278 1.404 -0.654
C -2.347 -0.218 0.642
O -2.258 -2.005 2.296

N[C@@H](C/C=N/C1CCCCC1)[C@@H](NC=O)c1cc([N+](=O)[O-])on1, C14H21N5O4

Rotational constants (GHz): 0.386, 0.106, 0.097

44
N[C@@H](C/C=N/C1CCCCC1)[C@@H](NC=O)c1cc([N+](=O)[O-])on1
O 6.061 -1.321 -2.842
C 1.518 0.729 1.631
N 2.473 1.285 2.590
C -5.116 -0.316 -0.513
C -2.548 -1.701 -0.191
N 5.972 -1.714 -1.689
H 2.818 2.758 0.807
H -4.971 0.216 -1.458
H -1.537 -1.936 -0.530
C 0.195 1.483 1.769
H 3.848 0.313 -2.181
H -5.231 -2.351 0.166
C 4.004 -0.183 -1.240
N 2.482 2.253 0.001
H -4.257 -0.313 1.469
C 4.925 -1.109 -0.903
H -0.201 1.297 2.767
C -4.079 0.160 0.499
C 2.444 2.819 -1.223
O 2.118 2.231 -2.238
C -0.833 1.042 0.772
C 2.105 0.873 0.224
H -6.118 -0.067 -0.161
H 2.737 3.877 -1.217
O 6.670 -2.554 -1.148
C -4.995 -1.816 -0.759
H 1.351 0.621 -0.523
H 0.383 2.553 1.664
O 4.816 -1.513 0.362
C -2.667 -0.200 0.050
H -5.722 -2.136 -1.507
H -3.493 -3.259 -1.342
H -4.149 1.238 0.649
N 3.751 -0.815 0.920
H -2.693 -2.211 0.765
H -2.452 0.327 -0.894
H -0.779 1.468 -0.239
H 3.236 0.634 2.730
C 3.278 -0.037 -0.024
H -3.381 -1.719 -2.174
C -3.583 -2.181 -1.203
N -1.722 0.193 1.083
H 2.023 1.416 3.486
H 1.319 -0.334 1.794

N[C@@H](C/C=N\C1CCCCC1)[C@@H](NC=O)c1cc([N+](=O)[O-])on1, C14H21N5O4

Rotational constants (GHz): 0.376, 0.127, 0.111

44
N[C@@H](C/C=N\C1CCCCC1)[C@@H](NC=O)c1cc([N+](=O)[O-])on1
O -0.522 6.281 -1.990
H 0.210 -3.958 1.696
C 3.254 1.981 -1.975
C 0.287 3.565 -1.723
C 1.566 -1.154 0.476
H 0.110 -1.611 -3.198
H 2.523 -0.700 0.731
N 2.235 1.151 -2.285
C -1.667 -2.125 3.958
N -1.326 5.424 -2.326
N -1.116 1.890 -2.319
C -0.603 -3.301 2.011
O -2.448 5.607 -2.764
H 2.236 0.608 -3.135
O 3.259 2.728 -1.015
H 1.154 4.084 -1.360
H 0.405 -2.665 3.797
C 1.323 -1.398 -0.995
H -0.504 -0.119 -3.435
H 4.093 1.912 -2.680
H -0.606 -0.317 3.490
C -0.881 4.059 -2.181
H 0.859 -2.374 -1.147
H -1.623 -1.965 5.036
H -2.643 -2.573 3.742
C -0.521 -1.989 1.228
C -1.550 -0.795 3.220
H 2.282 -1.412 -1.515
H -0.532 -0.326 -1.108
C -1.592 -1.006 1.710
N 0.289 -0.625 -3.059
H 1.331 1.226 -0.438
H -0.704 -2.206 0.170
C -0.564 -3.082 3.519
C 0.074 2.161 -1.837
H -0.665 -4.041 4.031
C 1.038 1.063 -1.476
H -1.473 -0.054 1.188
H -2.354 -0.121 3.518
H -2.568 -1.410 1.425
N 0.789 -1.394 1.454
O -1.741 3.109 -2.545
H -1.541 -3.795 1.739
C 0.428 -0.335 -1.632

N[C@@H](CCBr)[C@@H](C1CCCCC1)S(=O)(=O)c1cnc[nH]1, C13H22BrN3O2S

Rotational constants (GHz): 0.344, 0.143, 0.119

42
N[C@@H](CCBr)[C@@H](C1CCCCC1)S(=O)(=O)c1cnc[nH]1
H -1.332 0.295 3.080
O -2.494 -0.416 0.480
H -0.492 2.540 2.500
H -3.363 0.629 -4.225
C 0.441 -1.641 -0.035
H -0.204 -0.195 -1.463
C -2.960 1.110 -3.352
C 2.386 -0.744 -2.051
H -3.063 -0.477 -1.929
C -2.293 1.378 -1.287
H 0.995 -3.612 -0.706
H 1.084 -1.695 0.849
H 2.494 0.231 -0.138
H -1.788 3.494 -1.636
H 1.772 -0.682 -2.954
N 0.430 2.119 2.509
H 1.797 1.231 -1.406
O -2.359 1.958 1.232
C 1.826 0.215 -1.005
C -0.154 0.847 0.404
C 0.987 -2.593 -1.095
C -0.375 -0.147 2.800
H -0.559 -1.946 0.269
H -0.592 -1.089 2.304
H 1.405 0.458 1.780
C 2.384 -2.181 -1.542
N -2.804 0.464 -2.175
H 3.395 -0.439 -2.333
N -2.570 2.367 -3.283
S -1.942 0.906 0.351
H 1.053 2.741 2.011
H 0.623 0.506 4.609
H 0.317 -2.590 -1.960
Br -0.467 -1.632 5.237
C 0.421 -0.205 -0.561
C 0.450 -0.401 4.042
C 0.373 0.812 1.866
H 3.071 -2.264 -0.694
H 2.752 -2.856 -2.315
H 1.400 -0.876 3.809
H 0.108 1.833 0.006
C -2.153 2.547 -1.993